Conformers (computed, gas phase, atoms numbered as in the SMILES, hydrogens last, ±0.1 kcal/mol)

**COc1ccc([C@H]2CC[C@H](C(N)=O)CC2)cc1**

conformer  shape                                                                                                                      relative energy (kcal/mol)
1          C1-O2-C3-C4 -180°; C5-C6-C7-C8 -60°; C9-C10-C11-N12 122°; C10-C11-N12-H29 0°; C6 on C7 equatorial; C11 on C10 equatorial   0.00
2          C1-O2-C3-C4 -180°; C5-C6-C7-C8 113°; C9-C10-C11-N12 116°; C10-C11-N12-H29 -3°; C6 on C7 equatorial; C11 on C10 equatorial  0.19
3          C1-O2-C3-C4 179°; C5-C6-C7-C8 -65°; C9-C10-C11-N12 69°; C10-C11-N12-H29 177°                                               6.25
4          C1-O2-C3-C4 0°; C5-C6-C7-C8 127°; C9-C10-C11-N12 163°; C10-C11-N12-H29 174°                                                6.82

**C[C@@H]([C@@H]1CC[C@H](C)[C@]2([Si](C)(C)C)CCOCCC[C@H]12)N1CCCO1**

conformer  shape                                                                                                                                                   relative energy (kcal/mol)
1          C1-C2-C3-C4 -62°; C6-C8-Si9-C10 -44°; C1-C2-N20-C21 -53°; C2 on C3 equatorial; C7 on C6 axial; Si9 on C8 axial; C13 on C8 equatorial; C18 on C19 axial  0.00
2          C1-C2-C3-C4 -27°; C6-C8-Si9-C10 153°; C1-C2-N20-C21 -63°                                                                                                3.69

**C[C@@H]([C@H]1CC[C@H](C)[C@]2([Si](C)(C)C)CCOCCC[C@@H]12)N1CCCO1**

conformer  shape                                                                                                                                                 relative energy (kcal/mol)
1          C1-C2-C3-C4 82°; C6-C8-Si9-C10 -149°; C1-C2-N20-C21 76°                                                                                               0.00
2          C1-C2-C3-C4 89°; C6-C8-Si9-C10 152°; C1-C2-N20-C21 70°; C2 on C3 axial; C7 on C6 axial; Si9 on C8 axial; C13 on C8 equatorial; C18 on C19 equatorial  0.24
3          C1-C2-C3-C4 -59°; C6-C8-Si9-C10 86°; C1-C2-N20-C21 169°                                                                                               0.62
4          C1-C2-C3-C4 64°; C6-C8-Si9-C10 44°; C1-C2-N20-C21 77°                                                                                                 1.76
5          C1-C2-C3-C4 -178°; C6-C8-Si9-C10 175°; C1-C2-N20-C21 67°                                                                                              4.10

**C[C@@H]1CC[C@@H]([C@H](C)N2CCCO2)[C@H]2CCCOCC[C@@]12[Si](C)(C)C**

conformer  shape                                                                                                                                                             relative energy (kcal/mol)
1          C4-C5-C6-C7 -50°; C5-C6-N8-C9 -166°; C19-C20-Si21-C22 -91°; C1 on C2 equatorial; C6 on C5 equatorial; C14 on C13 axial; C19 on C20 equatorial; Si21 on C20 axial  0.00
2          C4-C5-C6-C7 -50°; C5-C6-N8-C9 -167°; C19-C20-Si21-C22 149°; C1 on C2 equatorial; C6 on C5 equatorial; C14 on C13 axial; C19 on C20 equatorial; Si21 on C20 axial  0.20
3          C4-C5-C6-C7 53°; C5-C6-N8-C9 -61°; C19-C20-Si21-C22 145°; C1 on C2 equatorial; C6 on C5 equatorial; C14 on C13 axial; C19 on C20 equatorial; Si21 on C20 axial    1.56
4          C4-C5-C6-C7 -166°; C5-C6-N8-C9 -76°; C19-C20-Si21-C22 28°; C1 on C2 equatorial; C6 on C5 equatorial; C14 on C13 axial; C19 on C20 equatorial; Si21 on C20 axial   3.05

**C[C@@H]1[C@H]2CCCC[C@@]12F**

conformer  shape                    relative energy (kcal/mol)
1          differs in other angles  0.00
2          differs in other angles  2.81
3          differs in other angles  3.57

**CC(C)[C@@H]1O[C@@H]1[SiH3]**

conformer  shape             relative energy (kcal/mol)
1          C1-C2-C4-O5 161°  0.00
2          C1-C2-C4-O5 -78°  0.02
3          C1-C2-C4-O5 39°   3.01